Computed reaction energies (isolated molecules, 298.15 K, machine-learned potential, ±0.7 kcal/mol)

{"reaction": "NCOCc1ccccc1 + ClCl -> NCOC(Cl)c1ccccc1 + Cl", "heat_of_reaction_kcal_per_mol": -33.5, "delta_g_kcal_per_mol": -33.0}
{"reaction": "NCOCc1ccccc1 + ClCl -> NC(Cl)OCc1ccccc1 + Cl", "heat_of_reaction_kcal_per_mol": -35.7, "delta_g_kcal_per_mol": -34.7}
{"reaction": "NCOCc1ccccc1 + ClCl -> NCOCc1ccc(Cl)cc1 + Cl", "heat_of_reaction_kcal_per_mol": -29.4, "delta_g_kcal_per_mol": -28.8}
{"reaction": "NCOCc1ccccc1 + O[N+](=O)[O-] -> NCOCc1cccc([N+](=O)[O-])c1 + O", "heat_of_reaction_kcal_per_mol": -30.5, "delta_g_kcal_per_mol": -29.0}
{"reaction": "CS(=O)(=O)CC=CCCO + Cl -> CS(=O)(=O)CCC(Cl)CCO", "heat_of_reaction_kcal_per_mol": -12.7, "delta_g_kcal_per_mol": -2.7}
{"reaction": "CS(=O)(=O)CC=CCCO -> C=CC=CCS(C)(=O)=O + O", "heat_of_reaction_kcal_per_mol": 6.9, "delta_g_kcal_per_mol": -5.2}
{"reaction": "CS(=O)(=O)CC=CCCO + C -> CC=CCS(C)(=O)=O + CCO", "heat_of_reaction_kcal_per_mol": 4.7, "delta_g_kcal_per_mol": 1.1}
{"reaction": "CS(=O)(=O)CC=CCCO + BrBr -> CS(=O)(=O)CC(Br)C(Br)CCO", "heat_of_reaction_kcal_per_mol": -25.4, "delta_g_kcal_per_mol": -13.3}
{"reaction": "COC(O)(CP(C)C)C(C)C -> COC(=CP(C)C)C(C)C + O", "heat_of_reaction_kcal_per_mol": 13.7, "delta_g_kcal_per_mol": 1.5}
{"reaction": "COC(O)(CP(C)C)C(C)C + ClCl -> COC(O)(C(C)C)C(Cl)P(C)C + Cl", "heat_of_reaction_kcal_per_mol": -25.8, "delta_g_kcal_per_mol": -24.7}
{"reaction": "COC(O)(CP(C)C)C(C)C + C -> CC + CCC(O)(CP(C)C)OC", "heat_of_reaction_kcal_per_mol": 4.0, "delta_g_kcal_per_mol": 2.6}
{"reaction": "COC(O)(CP(C)C)C(C)C -> COC(CP(C)C)=C(C)C + O", "heat_of_reaction_kcal_per_mol": 17.8, "delta_g_kcal_per_mol": 5.4}
{"reaction": "CC(C)C1CCN(C(N)=O)C1 + ClCl -> CC(CCl)C1CCN(C(N)=O)C1 + Cl", "heat_of_reaction_kcal_per_mol": -28.6, "delta_g_kcal_per_mol": -28.0}
{"reaction": "CC(C)C1CCN(C(N)=O)C1 + O -> CC(C)C1CCN(C(=O)O)C1 + N", "heat_of_reaction_kcal_per_mol": -1.2, "delta_g_kcal_per_mol": -1.2}
{"reaction": "CC(C)C1CCN(C(N)=O)C1 + ClCl -> CC(C)C1(Cl)CCN(C(N)=O)C1 + Cl", "heat_of_reaction_kcal_per_mol": -32.6, "delta_g_kcal_per_mol": -31.5}
{"reaction": "CC(C)C1CCN(C(N)=O)C1 + C -> CC1CCN(C(N)=O)C1 + CCC", "heat_of_reaction_kcal_per_mol": 4.4, "delta_g_kcal_per_mol": 2.3}
{"reaction": "COCCC(CO)S(C)(=O)=O + C -> CCO + COCCCS(C)(=O)=O", "heat_of_reaction_kcal_per_mol": 6.6, "delta_g_kcal_per_mol": 3.6}
{"reaction": "COCCC(CO)S(C)(=O)=O -> C=C(CCOC)S(C)(=O)=O + O", "heat_of_reaction_kcal_per_mol": 12.2, "delta_g_kcal_per_mol": 0.5}
{"reaction": "COCCC(CO)S(C)(=O)=O + ClCl -> CS(=O)(=O)C(CO)CCOCCl + Cl", "heat_of_reaction_kcal_per_mol": -30.6, "delta_g_kcal_per_mol": -29.5}
{"reaction": "COCCC(CO)S(C)(=O)=O + C -> CO + COCCC(C)S(C)(=O)=O", "heat_of_reaction_kcal_per_mol": 7.9, "delta_g_kcal_per_mol": 5.0}
{"reaction": "C#Cc1ccc2nc(C=O)[nH]c2c1 + [H][H] -> C=Cc1ccc2nc(C=O)[nH]c2c1", "heat_of_reaction_kcal_per_mol": -41.2, "delta_g_kcal_per_mol": -32.3}
{"reaction": "C#Cc1ccc2nc(C=O)[nH]c2c1 + O[N+](=O)[O-] -> C#Cc1cc2[nH]c(C=O)nc2cc1[N+](=O)[O-] + O", "heat_of_reaction_kcal_per_mol": -24.4, "delta_g_kcal_per_mol": -23.0}
{"reaction": "C#Cc1ccc2nc(C=O)[nH]c2c1 + O[N+](=O)[O-] -> C#Cc1ccc2nc(C=O)[nH]c2c1[N+](=O)[O-] + O", "heat_of_reaction_kcal_per_mol": -26.4, "delta_g_kcal_per_mol": -24.7}
{"reaction": "C#Cc1ccc2nc(C=O)[nH]c2c1 + CN -> C#Cc1ccc2nc(C=NC)[nH]c2c1 + O", "heat_of_reaction_kcal_per_mol": -7.9, "delta_g_kcal_per_mol": -6.6}
{"reaction": "CS(=O)(=O)Oc1ccco1 + ClCl -> CS(=O)(=O)Oc1cc(Cl)co1 + Cl", "heat_of_reaction_kcal_per_mol": -25.3, "delta_g_kcal_per_mol": -24.9}
{"reaction": "CS(=O)(=O)Oc1ccco1 + O -> CS(=O)(=O)O + Oc1ccco1", "heat_of_reaction_kcal_per_mol": -1.7, "delta_g_kcal_per_mol": -3.6}
{"reaction": "CS(=O)(=O)Oc1ccco1 + ClCl -> O=S(=O)(CCl)Oc1ccco1 + Cl", "heat_of_reaction_kcal_per_mol": -20.8, "delta_g_kcal_per_mol": -20.1}
{"reaction": "CS(=O)(=O)Oc1ccco1 + O[N+](=O)[O-] -> CS(=O)(=O)Oc1cc([N+](=O)[O-])co1 + O", "heat_of_reaction_kcal_per_mol": -25.6, "delta_g_kcal_per_mol": -24.3}